A distorted molecule, calculated positions (Å), relaxed positions (Å), forces (meV/Å, ±9) and work on the way back, half of force times distance (meV). Atoms in the order of the SMILES, hydrogens last

N#CC/C=C\O

atom x y z x0 y0 z0 Fx Fy Fz work
N1 0.983 1.236 2.082 0.971 1.192 2.039 109 -3905 -3719 165
C2 0.990 0.336 1.268 0.944 0.313 1.290 -326 3390 3723 9
C3 0.891 -0.814 0.345 0.868 -0.772 0.312 262 3763 -2557 118
C4 -0.185 -0.621 -0.737 -0.215 -0.603 -0.719 -398 797 815 20
C5 -1.089 0.373 -0.893 -1.099 0.387 -0.878 646 -239 487 -1
O6 -1.256 1.516 -0.196 -1.285 1.520 -0.169 -321 -39 -254 1
H7 1.854 -0.840 -0.174 1.844 -0.845 -0.171 -6 -367 182 1
H8 0.726 -1.666 0.865 0.722 -1.702 0.864 -381 -2664 1697 48
H9 -0.275 -1.421 -1.431 -0.281 -1.407 -1.437 26 -500 -363 -2
H10 -1.835 0.340 -1.661 -1.809 0.328 -1.691 -13 -276 -425 8
H11 -0.679 1.561 0.561 -0.659 1.588 0.560 402 43 413 4

Sum of the work: 372 meV. Energy above the relaxed shape: 369 meV